Electron affinities of radicals, computed (gas phase, 298.15 K, ±0.02 eV)

radical: anion | electron affinity (eV)
CC(C)c1nc(C[NH])cs1: CC(C)c1nc(C[NH-])cs1 | 0.898
CC(C)c1nc(C[O])cs1: CC(C)c1nc(C[O-])cs1 | 2.160
CC(C)c1nc(C([NH])=O)cs1: CC(C)c1nc(C([NH-])=O)cs1 | 2.991